## Conformers (computed, gas phase, atoms numbered as in the SMILES, hydrogens last, ±0.1 kcal/mol)

### NN[C@@H]1CNC[C@@H](Cl)[C@H](CSc2cnncn2)C1

| conformer | shape | ΔE (kcal/mol) |
| --- | --- | --- |
| 1 | H19-N1-N2-C3 -156°; N1-N2-C3-C4 -162°; C7-C9-C10-S11 175°; C9-C10-S11-C12 -77°; C10-S11-C12-C13 177° | 0.00 |
| 2 | H19-N1-N2-C3 -156°; N1-N2-C3-C4 73°; C7-C9-C10-S11 98°; C9-C10-S11-C12 76°; C10-S11-C12-C13 179° | 1.69 |
| 3 | H19-N1-N2-C3 88°; N1-N2-C3-C4 73°; C7-C9-C10-S11 73°; C9-C10-S11-C12 -96°; C10-S11-C12-C13 176° | 3.50 |
| 4 | H19-N1-N2-C3 149°; N1-N2-C3-C4 62°; C7-C9-C10-S11 57°; C9-C10-S11-C12 177°; C10-S11-C12-C13 -180° | 3.74 |
| 5 | H19-N1-N2-C3 175°; N1-N2-C3-C4 -51°; C7-C9-C10-S11 173°; C9-C10-S11-C12 -79°; C10-S11-C12-C13 179° | 3.94 |

### NN[C@@H]1CNC[C@H](Cl)[C@@H](CSc2cnncn2)C1

| conformer | shape | ΔE (kcal/mol) |
| --- | --- | --- |
| 1 | H19-N1-N2-C3 -93°; N1-N2-C3-C4 51°; C7-C9-C10-S11 -66°; C9-C10-S11-C12 -78°; C10-S11-C12-C13 177° | 0.00 |
| 2 | H19-N1-N2-C3 -33°; N1-N2-C3-C4 -171°; C7-C9-C10-S11 -169°; C9-C10-S11-C12 -106°; C10-S11-C12-C13 178° | 0.26 |
| 3 | H19-N1-N2-C3 -90°; N1-N2-C3-C4 -174°; C7-C9-C10-S11 -168°; C9-C10-S11-C12 79°; C10-S11-C12-C13 -178° | 1.05 |
| 4 | H19-N1-N2-C3 83°; N1-N2-C3-C4 52°; C7-C9-C10-S11 -63°; C9-C10-S11-C12 -78°; C10-S11-C12-C13 178° | 1.52 |
| 5 | H19-N1-N2-C3 -85°; N1-N2-C3-C4 -57°; C7-C9-C10-S11 57°; C9-C10-S11-C12 104°; C10-S11-C12-C13 -180° | 2.07 |

### NN[C@@H]1CNC[C@H](Cl)[C@H](CSc2cnncn2)C1

| conformer | shape | ΔE (kcal/mol) |
| --- | --- | --- |
| 1 | H19-N1-N2-C3 88°; N1-N2-C3-C4 -72°; C7-C9-C10-S11 55°; C9-C10-S11-C12 78°; C10-S11-C12-C13 -179° | 0.00 |
| 2 | H19-N1-N2-C3 150°; N1-N2-C3-C4 -171°; C7-C9-C10-S11 162°; C9-C10-S11-C12 -76°; C10-S11-C12-C13 178° | 1.12 |
| 3 | H19-N1-N2-C3 86°; N1-N2-C3-C4 -168°; C7-C9-C10-S11 162°; C9-C10-S11-C12 177°; C10-S11-C12-C13 -179° | 2.28 |
| 4 | H19-N1-N2-C3 149°; N1-N2-C3-C4 -171°; C7-C9-C10-S11 160°; C9-C10-S11-C12 177°; C10-S11-C12-C13 179° | 3.05 |

### NN[C@@H]1CNC[C@@H](Nc2nnc[nH]2)[C@H]1B(O)O

| conformer | shape | ΔE (kcal/mol) |
| --- | --- | --- |
| 1 | H18-N1-N2-C3 -150°; N1-N2-C3-C4 75°; C6-C7-N8-C9 -123°; C7-N8-C9-N10 -26°; C7-C14-B15-O16 -7°; N2 on C3 equatorial; N8 on C7 axial; B15 on C14 equatorial; hydrogen bond N2-H···O17 2.30 Å; hydrogen bond O16-H···N10 1.82 Å | 0.00 |
| 2 | H18-N1-N2-C3 -154°; N1-N2-C3-C4 -60°; C6-C7-N8-C9 -82°; C7-N8-C9-N10 -3°; C7-C14-B15-O16 148°; N2 on C3 equatorial; N8 on C7 axial; B15 on C14 equatorial | 2.84 |
| 3 | H18-N1-N2-C3 -158°; N1-N2-C3-C4 175°; C6-C7-N8-C9 -88°; C7-N8-C9-N10 -154°; C7-C14-B15-O16 66°; N2 on C3 equatorial; N8 on C7 axial; B15 on C14 equatorial; hydrogen bond N8-H···O16 2.05 Å | 8.08 |
| 4 | H18-N1-N2-C3 -151°; N1-N2-C3-C4 -63°; C6-C7-N8-C9 -148°; C7-N8-C9-N10 10°; C7-C14-B15-O16 74°; N2 on C3 equatorial; N8 on C7 axial; B15 on C14 equatorial | 10.03 |
| 5 | H18-N1-N2-C3 -148°; N1-N2-C3-C4 -61°; C6-C7-N8-C9 -150°; C7-N8-C9-N10 -123°; C7-C14-B15-O16 -74°; N2 on C3 equatorial; N8 on C7 axial; B15 on C14 equatorial | 11.76 |

### NN[C@@H]1CNC[C@H](Nc2nnc[nH]2)[C@@H]1B(O)O

| conformer | shape | ΔE (kcal/mol) |
| --- | --- | --- |
| 1 | H18-N1-N2-C3 85°; N1-N2-C3-C4 -68°; C6-C7-N8-C9 138°; C7-N8-C9-N10 0°; C7-C14-B15-O16 21°; N2 on C3 axial; N8 on C7 axial; B15 on C14 equatorial; hydrogen bond O16-H···N10 1.86 Å | 0.00 |
| 2 | H18-N1-N2-C3 -32°; N1-N2-C3-C4 -67°; C6-C7-N8-C9 164°; C7-N8-C9-N10 -11°; C7-C14-B15-O16 -151°; N2 on C3 equatorial; N8 on C7 equatorial; B15 on C14 axial; hydrogen bond N8-H···O17 2.07 Å | 1.80 |
| 3 | H18-N1-N2-C3 159°; N1-N2-C3-C4 -65°; C6-C7-N8-C9 165°; C7-N8-C9-N10 -10°; C7-C14-B15-O16 -151°; N2 on C3 equatorial; N8 on C7 equatorial; B15 on C14 axial; hydrogen bond N8-H···O17 2.07 Å | 2.18 |
| 4 | H18-N1-N2-C3 -84°; N1-N2-C3-C4 -75°; C6-C7-N8-C9 173°; C7-N8-C9-N10 101°; C7-C14-B15-O16 45°; N2 on C3 axial; N8 on C7 axial; B15 on C14 equatorial | 5.92 |
| 5 | H18-N1-N2-C3 154°; N1-N2-C3-C4 -68°; C6-C7-N8-C9 76°; C7-N8-C9-N10 -5°; C7-C14-B15-O16 -65°; N2 on C3 equatorial; N8 on C7 equatorial; B15 on C14 axial | 13.64 |

### NN[C@@H]1CNC[C@@]2(S(=O)(=O)[C@@H]3C[C@@H]4CN[C@@H]4C3)CC[C@H]12

| conformer | shape | ΔE (kcal/mol) |
| --- | --- | --- |
| 1 | H21-N1-N2-C3 -96°; N1-N2-C3-C4 179°; C6-C7-S8-O9 -166°; C7-S8-C11-C12 -131°; N2 on C3 axial; S8 on C7 axial; C18 on C7 equatorial; C19 on C20 equatorial; hydrogen bond N1-H···O9 2.25 Å; hydrogen bond N2-H···O10 2.20 Å; hydrogen bond N5-H···O10 2.15 Å; hydrogen bond N15-H···O9 2.26 Å | 0.00 |
| 2 | H21-N1-N2-C3 152°; N1-N2-C3-C4 -75°; C6-C7-S8-O9 -157°; C7-S8-C11-C12 -56°; N2 on C3 axial; S8 on C7 axial; C18 on C7 equatorial; C19 on C20 equatorial; hydrogen bond N5-H···O10 2.14 Å | 4.07 |
| 3 | H21-N1-N2-C3 -45°; N1-N2-C3-C4 179°; C6-C7-S8-O9 -171°; C7-S8-C11-C12 -167°; N2 on C3 axial; S8 on C7 axial; C18 on C7 equatorial; C19 on C20 equatorial; hydrogen bond N2-H···O10 2.12 Å; hydrogen bond N5-H···O10 2.14 Å | 4.85 |
| 4 | H21-N1-N2-C3 -94°; N1-N2-C3-C4 -178°; C6-C7-S8-O9 85°; C7-S8-C11-C12 -167°; N2 on C3 axial; S8 on C7 axial; C18 on C7 equatorial; C19 on C20 equatorial; hydrogen bond N1-H···O10 2.20 Å | 5.62 |
| 5 | H21-N1-N2-C3 148°; N1-N2-C3-C4 176°; C6-C7-S8-O9 -175°; C7-S8-C11-C12 26°; N2 on C3 axial; S8 on C7 axial; C18 on C7 equatorial; C19 on C20 equatorial; hydrogen bond N2-H···O10 2.07 Å; hydrogen bond N5-H···O10 2.15 Å | 6.16 |